Reaction enthalpies from bond strengths (computed, gas phase, 298.15 K, bond dissociation enthalpies in kcal/mol, from a machine-learned potential, ±0.4 kcal/mol):

CC(=O)OC1=CC1 + hydrogen ([H][H]) → C1=CC1 + acetic acid (CC(=O)O); broken C-O in CC(=O)OC1=CC1 94.6, H-H in hydrogen ([H][H]) 104.1; formed C-H in C1=CC1 109.1, O-H in acetic acid (CC(=O)O) 109.3; ΔH 198.7 - 218.4 = -19.7 kcal/mol